**Heats of reaction, computed (gas phase, 298.15 K, ±0.6 kcal/mol)**

reaction,type,heat of reaction (kcal/mol),ΔG (kcal/mol),log10 K
CC(=O)NCC=CS + O → CC(=O)NCC(O)CS,addition of water to the C=C bond,-12.3,-0.7,0.5
CC(=O)NCC=CS + C → C=CS + CCNC(C)=O,exchange of groups with methane,5.5,2.4,-1.7